Relaxed molecules, calculated positions (Å). Atoms in the order of the SMILES, hydrogens last

CC#C/C=C/[C@H](O)c1ccco1

Angles: C1–C2–C3 180°, C2–C3–C4 178°, C3–C4–C5 123°, C4–C5–C6 124°, C5–C6–O7 109°, C5–C6–C8 110°, O7–C6–C8 111°, C6–C8–C9 134°, C6–C8–O12 115°, C9–C8–O12 110°, C8–C9–C10 106°, C9–C10–C11 106°, C10–C11–O12 111°, C8–O12–C11 107°

C6 [C@H]: H18, O7, C8 anticlockwise seen from C5
C4=C5 E: C3 and C6 on opposite sides

22
CC#C/C=C/[C@H](O)c1ccco1
C 0.228 -0.795 5.013
C 0.354 -0.910 3.564
C 0.454 -1.005 2.363
C 0.609 -1.120 0.951
C -0.361 -0.814 0.083
C -0.207 -0.920 -1.400
O 1.040 -1.529 -1.703
C -0.323 0.426 -2.034
C -0.283 1.700 -1.570
C -0.391 2.550 -2.718
C -0.482 1.726 -3.788
O -0.447 0.424 -3.395
H -0.483 -0.014 5.279
H -0.120 -1.731 5.446
H 1.186 -0.550 5.465
H 1.561 -1.474 0.577
H -1.321 -0.461 0.437
H -1.021 -1.544 -1.792
H 1.166 -1.476 -2.653
H -0.180 1.992 -0.539
H -0.397 3.625 -2.739
H -0.579 1.896 -4.844

S=C(Cc1ccncc1)C1CCC1

Angles: S1–C2–C3 121°, S1–C2–C10 124°, C3–C2–C10 115°, C2–C3–C4 111°, C3–C4–C5 120°, C3–C4–C9 122°, C5–C4–C9 117°, C4–C5–C6 119°, C5–C6–N7 124°, C6–N7–C8 117°, N7–C8–C9 124°, C4–C9–C8 119°, C2–C10–C11 117°, C2–C10–C13 122°, C11–C10–C13 88°, C10–C11–C12 88°, C11–C12–C13 88°, C10–C13–C12 89°

26
S=C(Cc1ccncc1)C1CCC1
S 3.024 1.009 -0.042
C 1.767 -0.010 -0.186
C 1.483 -1.067 0.858
C 0.115 -0.867 1.459
C -0.134 0.210 2.306
C -1.416 0.394 2.806
N -2.448 -0.405 2.522
C -2.200 -1.437 1.714
C -0.952 -1.709 1.164
C 0.772 0.056 -1.301
C -0.407 1.067 -1.138
C -0.348 1.296 -2.661
C 1.098 0.754 -2.636
H 1.524 -2.046 0.373
H 2.251 -1.029 1.627
H 0.658 0.900 2.566
H -1.628 1.225 3.466
H -3.043 -2.081 1.492
H -0.819 -2.565 0.517
H 0.358 -0.939 -1.478
H -1.327 0.695 -0.692
H -0.061 1.945 -0.593
H -1.018 0.620 -3.188
H -0.501 2.309 -3.024
H 1.821 1.551 -2.471
H 1.430 0.121 -3.455

NC(=O)CO/C=C\CCO

Angles: N1–C2–O3 125°, N1–C2–C4 116°, O3–C2–C4 119°, C2–C4–O5 114°, C4–O5–C6 115°, O5–C6–C7 122°, C6–C7–C8 124°, C7–C8–C9 111°, C8–C9–O10 112°

C6=C7 Z: O5 and C8 on the same side

21
NC(=O)CO/C=C\CCO
N -1.856 0.535 -1.204
C -2.576 -0.484 -0.696
O -3.588 -0.934 -1.199
C -2.060 -1.080 0.607
O -0.792 -0.595 1.005
C 0.278 -1.304 0.545
C 1.514 -0.801 0.573
C 1.830 0.599 0.999
C 2.095 1.491 -0.210
O 1.005 1.479 -1.122
H -2.208 0.991 -2.025
H -1.061 0.928 -0.725
H -2.060 -2.165 0.499
H -2.767 -0.813 1.390
H 0.061 -2.308 0.200
H 2.313 -1.446 0.233
H 0.993 1.007 1.564
H 2.710 0.613 1.644
H 2.216 2.526 0.102
H 3.013 1.181 -0.717
H 0.937 0.581 -1.459

C=CCC(=N)OCCl

Angles: C1–C2–C3 124°, C2–C3–C4 113°, C3–C4–N5 129°, C3–C4–O6 110°, N5–C4–O6 121°, C4–O6–C7 116°, O6–C7–Cl8 111°

16
C=CCC(=N)OCCl
C -2.614 -0.182 -1.385
C -1.910 0.173 -0.313
C -0.790 -0.638 0.256
C 0.545 0.049 0.145
N 0.867 1.064 -0.535
O 1.464 -0.608 0.907
C 2.744 -0.048 0.952
Cl 2.839 1.253 2.167
H -3.419 0.433 -1.759
H -2.405 -1.103 -1.912
H -2.141 1.101 0.197
H -0.960 -0.850 1.312
H -0.717 -1.603 -0.250
H 0.063 1.402 -1.054
H 3.018 0.389 -0.001
H 3.416 -0.832 1.274